Calculated conformers (isolated molecules, atoms numbered as in the SMILES, hydrogens last, ±0.004 eV):

C=C[C@@H](S)S/C=C\CF

conformer	shape	energy above the lowest (eV)
1	C1-C2-C3-S4 125°; C2-C3-S4-H14 174°; C2-C3-S5-C6 67°; C3-S5-C6-C7 147°; C6-C7-C8-F9 -141°	0.000
2	C1-C2-C3-S4 123°; C2-C3-S4-H14 172°; C2-C3-S5-C6 68°; C3-S5-C6-C7 -150°; C6-C7-C8-F9 138°	0.018
3	C1-C2-C3-S4 113°; C2-C3-S4-H14 171°; C2-C3-S5-C6 -62°; C3-S5-C6-C7 147°; C6-C7-C8-F9 -140°	0.028
4	C1-C2-C3-S4 120°; C2-C3-S4-H14 -68°; C2-C3-S5-C6 172°; C3-S5-C6-C7 -151°; C6-C7-C8-F9 140°	0.038
5	C1-C2-C3-S4 121°; C2-C3-S4-H14 70°; C2-C3-S5-C6 -178°; C3-S5-C6-C7 155°; C6-C7-C8-F9 -137°	0.053

C#Cn1c(NCO)nnc1NC(=O)O

conformer	shape	energy above the lowest (eV)
1	N3-C4-N5-C6 -177°; C4-N5-C6-O7 61°; N5-C6-O7-H19 -71°; N9-C10-N11-C12 -1°; C10-N11-C12-O13 180°; hydrogen bond O7-H···N8 2.30 Å; hydrogen bond O14-H···N9 1.77 Å	0.000
2	N3-C4-N5-C6 176°; C4-N5-C6-O7 -61°; N5-C6-O7-H19 70°; N9-C10-N11-C12 121°; C10-N11-C12-O13 12°; hydrogen bond O7-H···N8 2.28 Å	0.092
3	N3-C4-N5-C6 176°; C4-N5-C6-O7 -61°; N5-C6-O7-H19 70°; N9-C10-N11-C12 112°; C10-N11-C12-O13 -169°; hydrogen bond O7-H···N8 2.29 Å	0.134
4	N3-C4-N5-C6 61°; C4-N5-C6-O7 48°; N5-C6-O7-H19 65°; N9-C10-N11-C12 1°; C10-N11-C12-O13 180°; hydrogen bond O14-H···N9 1.77 Å	0.196
5	N3-C4-N5-C6 -56°; C4-N5-C6-O7 130°; N5-C6-O7-H19 -57°; N9-C10-N11-C12 0°; C10-N11-C12-O13 179°; hydrogen bond O14-H···N9 1.77 Å	0.231

C#C[C@@H](O)C[C@@]1(C(=C)C#N)[C@@](O)(Br)[C@@H](C)C[C@]1(OC)[N+](=O)[O-]

conformer	shape	energy above the lowest (eV)
1	C2-C3-O4-H25 58°; C2-C3-C5-C6 177°; C3-C5-C6-C7 -55°; C5-C6-C7-C8 132°; C6-C11-O12-H30 52°; hydrogen bond O12-H···O4 1.75 Å	0.000
2	C2-C3-O4-H25 -69°; C2-C3-C5-C6 177°; C3-C5-C6-C7 66°; C5-C6-C7-C8 -149°; C6-C11-O12-H30 59°	0.325
3	C2-C3-O4-H25 -71°; C2-C3-C5-C6 177°; C3-C5-C6-C7 67°; C5-C6-C7-C8 -151°; C6-C11-O12-H30 178°	0.410
4	C2-C3-O4-H25 -62°; C2-C3-C5-C6 165°; C3-C5-C6-C7 65°; C5-C6-C7-C8 29°; C6-C11-O12-H30 -45°	0.463
5	C2-C3-O4-H25 62°; C2-C3-C5-C6 160°; C3-C5-C6-C7 -179°; C5-C6-C7-C8 100°; C6-C11-O12-H30 -64°; hydrogen bond O12-H···O22 1.84 Å	0.498

C#C[C@@H](O)C[C@@]1(C(=C)C#N)[C@@](O)(Br)[C@H](C)C[C@]1(OC)[N+](=O)[O-]

conformer	shape	energy above the lowest (eV)
1	C2-C3-O4-H25 -42°; C2-C3-C5-C6 91°; C3-C5-C6-C7 -42°; C5-C6-C7-C8 107°; C6-C11-O12-H30 -162°	0.000
2	C2-C3-O4-H25 -33°; C2-C3-C5-C6 171°; C3-C5-C6-C7 -168°; C5-C6-C7-C8 114°; C6-C11-O12-H30 -158°	0.032
3	C2-C3-O4-H25 45°; C2-C3-C5-C6 58°; C3-C5-C6-C7 -67°; C5-C6-C7-C8 126°; C6-C11-O12-H30 -163°	0.053
4	C2-C3-O4-H25 25°; C2-C3-C5-C6 102°; C3-C5-C6-C7 -40°; C5-C6-C7-C8 -53°; C6-C11-O12-H30 72°; hydrogen bond O12-H···N10 2.24 Å	0.060
5	C2-C3-O4-H25 -46°; C2-C3-C5-C6 91°; C3-C5-C6-C7 -34°; C5-C6-C7-C8 -75°; C6-C11-O12-H30 -171°	0.079